# Enthalpies of homolysis of COC(=O)C1CCN(CO)CC1, calculated (gas phase, 298.15 K, from a machine-learned potential, ±0.5 kcal/mol)

bond,radicals formed,enthalpy of homolysis (kcal/mol)
C-O,methyl radical ([CH3]) + [O]C(=O)C1CCN(CO)CC1,87.3
C-O,methoxy radical (C[O]) + O=[C]C1CCN(CO)CC1,100.1
C-C,CO[C]=O + OCN1CC[CH]CC1,92.8
C-N,COC(=O)C1CC[N]CC1 + [CH2]O,82.8
C-O,[CH2]N1CCC(C(=O)OC)CC1 + hydroxyl radical ([OH]),90.4
C-H,[CH2]OC(=O)C1CCN(CO)CC1 + hydrogen atom ([H]),99.4
C-H,COC(=O)[C]1CCN(CO)CC1 + hydrogen atom ([H]),91.2
C-H,COC(=O)C1[CH]CN(CO)CC1 + hydrogen atom ([H]),101.2
C-H,COC(=O)C1C[CH]N(CO)CC1 + hydrogen atom ([H]),93.2
C-H,COC(=O)C1CCN([CH]O)CC1 + hydrogen atom ([H]),94.0
O-H,COC(=O)C1CCN(C[O])CC1 + hydrogen atom ([H]),104.8